Reaction energies (computed, isolated molecules, 298.15 K, ±0.6 kcal/mol):

reaction: type | heat of reaction (kcal/mol) | ΔG (kcal/mol)
C=CC(N=C=O)C(C)C + Cl -> CC(C)C(N=C=O)C(C)Cl: addition of hydrogen chloride to the C=C bond | -17.7 | -6.5
C=CC(N=C=O)C(C)C + [H][H] -> CCC(N=C=O)C(C)C: hydrogenation of the C=C bond | -31.5 | -22.6
COC(=S)CS(C)=O + C -> CCS(C)=O + COC=S: exchange of groups with methane | 6.2 | 3.9
COC(=S)CS(C)=O + C -> COC(C)=S + CS(C)=O: exchange of groups with methane | 0.9 | -1.8
C=CC(=C)S(C)(=O)=O + BrBr -> C=CC(Br)(CBr)S(C)(=O)=O: addition of bromine to the C=C bond | -20.5 | -9.3
C=CC(=C)S(C)(=O)=O + BrBr -> C=C(C(Br)CBr)S(C)(=O)=O: addition of bromine to the C=C bond | -24.5 | -13.2
[O-][O+]=Cc1ccccc1 + C -> C=[O+][O-] + Cc1ccccc1: exchange of groups with methane | 13.7 | 10.9
[O-][O+]=Cc1ccccc1 + O[N+](=O)[O-] -> O=[N+]([O-])c1ccccc1C=[O+][O-] + O: nitration of the aromatic ring with nitric acid | -23.5 | -22.2
CCOC1CC(NO)N1 + ClCl -> ONC1CC(OCCCl)N1 + Cl: chlorination of a saturated carbon | -25.3 | -24.2
CCOC1CC(NO)N1 + ClCl -> CCOC1CC(Cl)(NO)N1 + Cl: chlorination of a saturated carbon | -32.0 | -31.2
CC(=O)c1ncnn1C + O -> Cn1ncnc1C(C)(O)O: hydration of the carbonyl group | -3.1 | 9.0
CC(=O)c1ncnn1C + ClCl -> Cn1ncnc1C(=O)CCl + Cl: chlorination of a saturated carbon | -23.7 | -23.1